Enthalpies of homolysis of CC(=O)NC1OC1C1CCC1, computed (gas phase, 298.15 K, ±0.02 eV)

bond	radicals formed	enthalpy of homolysis (eV)
C-C	methyl radical ([CH3]) + O=[C]NC1OC1C1CCC1	3.848
C-N	acetyl radical (C[C]=O) + [NH]C1OC1C1CCC1	3.991
C-C	CC(=O)NC1[CH]O1 + [CH]1CCC1	4.201
C-H	CC(=O)NC1OC1[C]1CCC1 + hydrogen atom ([H])	4.211
C-H	[CH2]C(=O)NC1OC1C1CCC1 + hydrogen atom ([H])	4.302
C-H	CC(=O)NC1O[C]1C1CCC1 + hydrogen atom ([H])	4.337
C-H	CC(=O)NC1OC1C1C[CH]C1 + hydrogen atom ([H])	4.356
C-H	CC(=O)NC1OC1C1[CH]CC1 + hydrogen atom ([H])	4.382
C-H	CC(=O)N[C]1OC1C1CCC1 + hydrogen atom ([H])	4.423
C-N	CC([NH])=O + [CH]1OC1C1CCC1	4.479
N-H	CC(=O)[N]C1OC1C1CCC1 + hydrogen atom ([H])	4.549